Proton affinities of CCN1C=CNC=C1, computed (gas phase, 298.15 K, from a machine-learned potential, ±0.5 kcal/mol):

ion formed: atom; proton affinity (kcal/mol)
CC[NH+]1C=CNC=C1: N; 229.5
CCN1C=C[NH2+]C=C1: N; 223.2